## Calculated bonds broken and formed (isolated molecules, 298.15 K, bond dissociation enthalpies in kJ/mol, ±3 kJ/mol)

CCc1c[nH]c2cc(CN)ccc12 + chlorine (ClCl) -> hydrogen chloride (Cl) + CC(Cl)c1c[nH]c2cc(CN)ccc12: ΔH -128.6 kJ/mol
  broken: H-C in CCc1c[nH]c2cc(CN)ccc12 362.9, Cl-Cl in chlorine (ClCl) 242.0
  formed: H-Cl in hydrogen chloride (Cl) 431.1, C-Cl in CC(Cl)c1c[nH]c2cc(CN)ccc12 302.4

CS(=O)(=O)CNC(=O)C(C#N)CCO + hydrogen peroxide (OO) -> CS(=O)(=O)CNO + N#CC(CCO)C(=O)O: ΔH -91.9 kJ/mol
  broken: N-C in CS(=O)(=O)CNC(=O)C(C#N)CCO 424.7, O-O in hydrogen peroxide (OO) 209.5
  formed: N-O in CS(=O)(=O)CNO 269.2, C-O in N#CC(CCO)C(=O)O 456.9